**Computed tautomers (isolated molecules, 298.15 K, machine-learned potential, ±0.5 kcal/mol)**

tautomer A: tautomer B; ΔH (A to B) (kcal/mol); ΔG (A to B) (kcal/mol); B at equilibrium (%)
C#CC1CCCC(=[N+]([O-])O)C1: C#CC1CCCC([N+](=O)[O-])C1; -12.1; -11.7; >99
C=CC1CCCC(=C(O)OC)C1: C=CC1CCCC(C(=O)OC)C1; -27.8; -27.3; >99